**Dissociation curves (computed, gas phase, molecules kept rigid in the shapes that they have in contact, zero with the same shapes far apart, ±0.1 kcal/mol)**

COCCO and CC(N)=O, O···H:

| distance (Å) | interaction energy (kcal/mol) |
| --- | --- |
| 1.57 | -3.5 |
| 1.77 | -7.6 |
| 1.97 | -8.5 |
| 2.17 | -7.9 |
| 2.37 | -6.8 |
| 2.67 | -5.0 |
| 2.97 | -3.5 |
| 3.47 | -1.8 |
| 3.97 | -0.9 |
| 4.97 | -0.2 |
| 5.97 | -0.1 |
| 7.97 | 0.0 |

C/C=C/N and CC(=O)O, C···H:

| distance (Å) | interaction energy (kcal/mol) |
| --- | --- |
| 1.79 | -2.7 |
| 1.99 | -5.8 |
| 2.19 | -6.5 |
| 2.39 | -6.2 |
| 2.59 | -5.4 |
| 2.89 | -4.0 |
| 3.19 | -2.9 |
| 3.69 | -1.7 |
| 4.19 | -1.0 |
| 5.19 | -0.4 |
| 6.19 | -0.2 |
| 8.19 | 0.0 |

CP(C)/C=C/Br and c1cc[nH]c1, Br···N:

| distance (Å) | interaction energy (kcal/mol) |
| --- | --- |
| 3.24 | -4.3 |
| 3.44 | -5.9 |
| 3.64 | -6.2 |
| 3.84 | -6.0 |
| 4.04 | -5.4 |
| 4.34 | -4.5 |
| 4.64 | -3.6 |
| 5.14 | -2.4 |
| 5.64 | -1.6 |
| 6.64 | -0.7 |
| 7.64 | -0.4 |
| 9.64 | -0.1 |

FC(F)F and N#N, C···N:

| distance (Å) | interaction energy (kcal/mol) |
| --- | --- |
| 2.91 | -0.3 |
| 3.11 | -0.9 |
| 3.31 | -1.1 |
| 3.51 | -1.0 |
| 3.71 | -0.8 |
| 4.01 | -0.6 |
| 4.31 | -0.4 |
| 4.81 | -0.3 |
| 5.31 | -0.2 |
| 6.31 | -0.1 |
| 7.31 | 0.0 |
| 9.31 | 0.0 |